Deprotonation enthalpies (calculated, gas phase, 298.15 K, ±0.02 eV)

NCCC=Cc1cccc(C(=O)O)c1:

| ion formed | atom | deprotonation enthalpy (eV) |
| --- | --- | --- |
| NCCC=Cc1cccc(C(=O)[O-])c1 | O | 14.624 |
| [NH-]CCC=Cc1cccc(C(=O)O)c1 | N | 16.832 |

NNCC(=O)c1ccc(Br)cc1C(F)(F)F:

| ion formed | atom | deprotonation enthalpy (eV) |
| --- | --- | --- |
| NN[CH-]C(=O)c1ccc(Br)cc1C(F)(F)F | C | 15.016 |
| N[N-]CC(=O)c1ccc(Br)cc1C(F)(F)F | N | 15.616 |
| [NH-]NCC(=O)c1ccc(Br)cc1C(F)(F)F | N | 15.932 |

OCCC(CO)CO:

| ion formed | atom | deprotonation enthalpy (eV) |
| --- | --- | --- |
| [O-]CC(CO)CCO | O | 14.962 |
| [O-]CCC(CO)CO | O | 15.425 |

O=C([SiH3])C(=O)B(O)O:

| ion formed | atom | deprotonation enthalpy (eV) |
| --- | --- | --- |
| O=C([SiH3])C(=O)B([O-])O | O | 14.880 |